# Enthalpies of homolysis (calculated, isolated molecules, 298.15 K, ±2 kJ/mol)

## CC(=O)ON1CC(c2ccccc2)CC1=O

bond: radicals formed | enthalpy of homolysis (kJ/mol)
- C-H: CC(=O)ON1CC(c2[c]cccc2)CC1=O + hydrogen atom, [H] | 470.3
- C-H: CC(=O)ON1CC(c2c[c]ccc2)CC1=O + hydrogen atom, [H] | 469.1
- C-H: CC(=O)ON1CC(c2cc[c]cc2)CC1=O + hydrogen atom, [H] | 467.0
- C-C: CC(=O)ON1C[CH]CC1=O + phenyl radical, [c]1ccccc1 | 419.7
- C-H: [CH2]C(=O)ON1CC(c2ccccc2)CC1=O + hydrogen atom, [H] | 413.6
- C-C: methyl radical, [CH3] + O=[C]ON1CC(c2ccccc2)CC1=O | 398.9
- C-H: CC(=O)ON1CC(c2ccccc2)[CH]C1=O + hydrogen atom, [H] | 398.2
- C-H: CC(=O)ON1[CH]C(c2ccccc2)CC1=O + hydrogen atom, [H] | 392.1
- C-H: CC(=O)ON1C[C](c2ccccc2)CC1=O + hydrogen atom, [H] | 353.8
- C-O: acetyl radical, C[C]=O + [O]N1CC(c2ccccc2)CC1=O | 290.1
- N-O: CC([O])=O + O=C1CC(c2ccccc2)C[N]1 | 246.3

## CC(C)(C)C1CC(=O)N(C(C)(C)C)C1

- C-H: [CH2]C(C)(C)N1CC(C(C)(C)C)CC1=O + hydrogen atom, [H] | 430.8
- C-H: [CH2]C(C)(C)C1CC(=O)N(C(C)(C)C)C1 + hydrogen atom, [H] | 427.7
- C-H: CC(C)(C)[C]1CC(=O)N(C(C)(C)C)C1 + hydrogen atom, [H] | 401.2
- C-H: CC(C)(C)C1[CH]C(=O)N(C(C)(C)C)C1 + hydrogen atom, [H] | 394.5
- C-N: CC(C)(C)C1C[N]C(=O)C1 + tert-butyl radical, C[C](C)C | 381.4
- C-H: CC(C)(C)C1[CH]N(C(C)(C)C)C(=O)C1 + hydrogen atom, [H] | 380.9
- C-C: methyl radical, [CH3] + C[C](C)C1CC(=O)N(C(C)(C)C)C1 | 362.6
- C-C: tert-butyl radical, C[C](C)C + CC(C)(C)N1C[CH]CC1=O | 352.4
- C-C: C[C](C)N1CC(C(C)(C)C)CC1=O + methyl radical, [CH3] | 348.3

## CC(C)(C)C1CC(=O)N(C(N)=O)C1

- N-H: CC(C)(C)C1CC(=O)N(C([NH])=O)C1 + hydrogen atom, [H] | 483.3
- C-N: CC(C)(C)C1CC(=O)N([C]=O)C1 + amino radical, [NH2] | 440.9
- C-N: CC(C)(C)C1C[N]C(=O)C1 + N[C]=O | 434.8
- C-H: [CH2]C(C)(C)C1CC(=O)N(C(N)=O)C1 + hydrogen atom, [H] | 424.6
- C-H: CC(C)(C)[C]1CC(=O)N(C(N)=O)C1 + hydrogen atom, [H] | 401.0
- C-H: CC(C)(C)C1[CH]N(C(N)=O)C(=O)C1 + hydrogen atom, [H] | 395.5
- C-H: CC(C)(C)C1[CH]C(=O)N(C(N)=O)C1 + hydrogen atom, [H] | 391.4
- C-C: methyl radical, [CH3] + C[C](C)C1CC(=O)N(C(N)=O)C1 | 363.2
- C-C: tert-butyl radical, C[C](C)C + NC(=O)N1C[CH]CC1=O | 352.4

## CC(C)(C)C1CC(=O)N(C=O)C1

- C-H: [CH2]C(C)(C)C1CC(=O)N(C=O)C1 + hydrogen atom, [H] | 424.6
- C-N: CC(C)(C)C1C[N]C(=O)C1 + formyl radical, [CH]=O | 423.8
- C-H: CC(C)(C)C1CC(=O)N([C]=O)C1 + hydrogen atom, [H] | 406.5
- C-H: CC(C)(C)[C]1CC(=O)N(C=O)C1 + hydrogen atom, [H] | 401.3
- C-H: CC(C)(C)C1[CH]N(C=O)C(=O)C1 + hydrogen atom, [H] | 392.9
- C-H: CC(C)(C)C1[CH]C(=O)N(C=O)C1 + hydrogen atom, [H] | 391.5
- C-C: methyl radical, [CH3] + C[C](C)C1CC(=O)N(C=O)C1 | 363.5
- C-C: tert-butyl radical, C[C](C)C + O=CN1C[CH]CC1=O | 352.8